Computed conformers (isolated molecules, atoms numbered as in the SMILES, hydrogens last, ±0.1 kcal/mol):

O=CCOC(=O)/C=C/Oc1ccccc1:

conformer	shape	energy above the lowest (kcal/mol)
1	O1-C2-C3-O4 1°; C2-C3-O4-C5 76°; C3-O4-C5-O6 5°; O4-C5-C7-C8 -179°; C7-C8-O9-C10 -1°	0.00
2	O1-C2-C3-O4 1°; C2-C3-O4-C5 75°; C3-O4-C5-O6 6°; O4-C5-C7-C8 180°; C7-C8-O9-C10 -166°	0.10
3	O1-C2-C3-O4 -3°; C2-C3-O4-C5 -75°; C3-O4-C5-O6 -8°; O4-C5-C7-C8 -8°; C7-C8-O9-C10 161°	0.49
4	O1-C2-C3-O4 -2°; C2-C3-O4-C5 -75°; C3-O4-C5-O6 -7°; O4-C5-C7-C8 -6°; C7-C8-O9-C10 163°	0.50
5	O1-C2-C3-O4 2°; C2-C3-O4-C5 76°; C3-O4-C5-O6 7°; O4-C5-C7-C8 6°; C7-C8-O9-C10 0°	0.58

C=C[C@@H](S/C=C/C(C)C)[C@@H]1CO1:

conformer	shape	energy above the lowest (kcal/mol)
1	C1-C2-C3-S4 -128°; C2-C3-S4-C5 -165°; C3-S4-C5-C6 -136°; C5-C6-C7-C8 116°; C2-C3-C10-C11 146°	0.00
2	C1-C2-C3-S4 117°; C2-C3-S4-C5 64°; C3-S4-C5-C6 -137°; C5-C6-C7-C8 -122°; C2-C3-C10-C11 31°	0.17
3	C1-C2-C3-S4 115°; C2-C3-S4-C5 -62°; C3-S4-C5-C6 -140°; C5-C6-C7-C8 113°; C2-C3-C10-C11 150°	0.19
4	C1-C2-C3-S4 119°; C2-C3-S4-C5 -57°; C3-S4-C5-C6 136°; C5-C6-C7-C8 -119°; C2-C3-C10-C11 151°	0.50
5	C1-C2-C3-S4 111°; C2-C3-S4-C5 -67°; C3-S4-C5-C6 137°; C5-C6-C7-C8 121°; C2-C3-C10-C11 28°	0.53

C=C[C@@H](S/C=C/C(C)C)[C@H]1CO1:

conformer	shape	energy above the lowest (kcal/mol)
1	C1-C2-C3-S4 13°; C2-C3-S4-C5 67°; C3-S4-C5-C6 141°; C5-C6-C7-C8 5°; C2-C3-C10-C11 -31°	0.00
2	C1-C2-C3-S4 -123°; C2-C3-S4-C5 -162°; C3-S4-C5-C6 143°; C5-C6-C7-C8 -115°; C2-C3-C10-C11 89°	0.11
3	C1-C2-C3-S4 -121°; C2-C3-S4-C5 -161°; C3-S4-C5-C6 144°; C5-C6-C7-C8 5°; C2-C3-C10-C11 90°	0.26
4	C1-C2-C3-S4 -122°; C2-C3-S4-C5 60°; C3-S4-C5-C6 134°; C5-C6-C7-C8 126°; C2-C3-C10-C11 87°	0.32
5	C1-C2-C3-S4 115°; C2-C3-S4-C5 179°; C3-S4-C5-C6 136°; C5-C6-C7-C8 124°; C2-C3-C10-C11 88°	0.35

C=C[C@@H](S/C=C\C(C)C)[C@H]1CO1:

conformer	shape	energy above the lowest (kcal/mol)
1	C1-C2-C3-S4 114°; C2-C3-S4-C5 52°; C3-S4-C5-C6 -145°; C5-C6-C7-C8 -98°; C2-C3-C10-C11 -150°	0.00
2	C1-C2-C3-S4 117°; C2-C3-S4-C5 -70°; C3-S4-C5-C6 180°; C5-C6-C7-C8 117°; C2-C3-C10-C11 -33°	0.10
3	C1-C2-C3-S4 112°; C2-C3-S4-C5 50°; C3-S4-C5-C6 -134°; C5-C6-C7-C8 116°; C2-C3-C10-C11 -153°	0.16
4	C1-C2-C3-S4 115°; C2-C3-S4-C5 66°; C3-S4-C5-C6 108°; C5-C6-C7-C8 -121°; C2-C3-C10-C11 95°	0.56
5	C1-C2-C3-S4 136°; C2-C3-S4-C5 72°; C3-S4-C5-C6 152°; C5-C6-C7-C8 111°; C2-C3-C10-C11 -16°	0.59

O=C=C/C=C/c1ccc(C(F)(F)F)cc1:

conformer	shape	energy above the lowest (kcal/mol)
1	C2-C3-C4-C5 -180°; C4-C5-C6-C7 10°; C8-C9-C10-F11 -143°	0.00
2	C2-C3-C4-C5 -8°; C4-C5-C6-C7 165°; C8-C9-C10-F11 85°	1.52

C[SiH2]Cc1ccc(F)cc1:

conformer	shape	energy above the lowest (kcal/mol)
1	C1-Si2-C3-C4 58°; Si2-C3-C4-C5 84°	0.00
2	C1-Si2-C3-C4 180°; Si2-C3-C4-C5 89°	0.48